Reaction energies (calculated, isolated molecules, 298.15 K, ±0.03 eV)

reaction: type | ΔH (eV) | ΔG (eV)
CC(=[N+]=[N-])c1ccc(N)cc1 + O[N+](=O)[O-] (nitric acid) -> CC(=[N+]=[N-])c1ccc(N)cc1[N+](=O)[O-] + O (water): nitration of the aromatic ring with nitric acid | -1.096 | -1.020
CC(=[N+]=[N-])c1ccc(N)cc1 + C (methane) -> CC (ethane) + [N-]=[N+]=Cc1ccc(N)cc1: exchange of groups with methane | 0.193 | 0.157
CC(=[N+]=[N-])c1ccc(N)cc1 + O[N+](=O)[O-] (nitric acid) -> CC(=[N+]=[N-])c1ccc(N)c([N+](=O)[O-])c1 + O (water): nitration of the aromatic ring with nitric acid | -1.410 | -1.331
CC(=[N+]=[N-])c1ccc(N)cc1 + ClCl (chlorine) -> CC(=[N+]=[N-])c1ccc(N)c(Cl)c1 + Cl (hydrogen chloride): chlorination of the aromatic ring | -1.328 | -1.294